**Bonds broken and formed (calculated, isolated molecules, 298.15 K, bond dissociation enthalpies in kcal/mol, ±0.5 kcal/mol)**

C#CC=C=CC + O -> CC=C=CO + C#C; broken C-C in C#CC=C=CC 114.8, O-H in O 118.6; formed C-O in CC=C=CO 83.9, C-H in C#C 133.2; ΔH 233.4 - 217.1 = 16.3 kcal/mol

C#CCC=C=CC=O + F -> O=CF + C#CCC=C=C; broken C-C in C#CCC=C=CC=O 76.1, F-H in F 136.3; formed C-F in O=CF 120.5, C-H in C#CCC=C=C 90.2; ΔH 212.4 - 210.7 = 1.7 kcal/mol